Computed conformers of c1n[nH]c(OC[C@@H]2CC[C@@H]3CCNCC[C@H]3C2)n1 (isolated molecules, atoms numbered as in the SMILES, hydrogens last, ±0.1 kcal/mol)

conformer: shape | relative energy (kcal/mol)
- 1: N3-C4-O5-C6 177°; C4-O5-C6-C7 -80°; O5-C6-C7-C8 -60°; C6 on C7 axial; C11 on C10 equatorial; C15 on C16 equatorial | 0.00
- 2: N3-C4-O5-C6 -179°; C4-O5-C6-C7 79°; O5-C6-C7-C8 -180°; C6 on C7 axial; C11 on C10 equatorial; C15 on C16 equatorial | 0.08
- 3: N3-C4-O5-C6 -179°; C4-O5-C6-C7 -179°; O5-C6-C7-C8 -61°; C6 on C7 axial; C11 on C10 equatorial; C15 on C16 equatorial | 0.08
- 4: N3-C4-O5-C6 -178°; C4-O5-C6-C7 110°; O5-C6-C7-C8 -64°; C6 on C7 axial; C11 on C10 equatorial; C15 on C16 equatorial | 0.94
- 5: N3-C4-O5-C6 179°; C4-O5-C6-C7 180°; O5-C6-C7-C8 -62°; C6 on C7 axial; C11 on C10 equatorial; C15 on C16 equatorial | 1.18